**Reaction enthalpies from bond strengths, computed (gas phase, 298.15 K, bond dissociation enthalpies in kcal/mol, from a machine-learned potential, ±0.6 kcal/mol)**

COC(O)(Cc1cccs1)OC + ammonia, N → methylamine, CN + COC(O)(O)Cc1cccs1: ΔH -0.5 kcal/mol
  broken: C-O in COC(O)(Cc1cccs1)OC 87.6, N-H in ammonia, N 107.2
  formed: C-N in methylamine, CN 84.2, O-H in COC(O)(O)Cc1cccs1 111.1

Cc1ccc(CS(N)(=O)=O)cc1 + methane, C → CS(N)(=O)=O + Cc1ccc(C)cc1: ΔH 3.5 kcal/mol
  broken: S-C in Cc1ccc(CS(N)(=O)=O)cc1 63.5, C-H in methane, C 104.7
  formed: S-C in CS(N)(=O)=O 75.5, C-H in Cc1ccc(C)cc1 89.2

O=[N+]([O-])c1cccc([N+](=O)[O-])n1 + chloromethane, CCl → nitromethane, C[N+](=O)[O-] + O=[N+]([O-])c1cccc(Cl)n1: ΔH -5.1 kcal/mol
  broken: N-C in O=[N+]([O-])c1cccc([N+](=O)[O-])n1 64.7, C-Cl in chloromethane, CCl 83.6
  formed: N-C in nitromethane, C[N+](=O)[O-] 60.5, C-Cl in O=[N+]([O-])c1cccc(Cl)n1 92.9

Brc1ccc2c(Br)c[nH]c2c1 + chloromethane, CCl → methane, C + Clc1[nH]c2cc(Br)ccc2c1Br: ΔH -2.7 kcal/mol
  broken: H-C in Brc1ccc2c(Br)c[nH]c2c1 120.9, C-Cl in chloromethane, CCl 83.6
  formed: H-C in methane, C 104.7, C-Cl in Clc1[nH]c2cc(Br)ccc2c1Br 102.5